# Reaction enthalpies from bond strengths (calculated, isolated molecules, 298.15 K, bond dissociation enthalpies in kJ/mol, from a machine-learned potential, ±2 kJ/mol)

O=[N+]([O-])c1cnccn1 + hydrogen peroxide, OO → water, O + O=[N+]([O-])c1nccnc1O
Broken: H-C in O=[N+]([O-])c1cnccn1 458.6, O-O in hydrogen peroxide, OO 209.5
Formed: H-O in water, O 496.4, C-O in O=[N+]([O-])c1nccnc1O 487.3
ΔH = 668.1 - 983.7 = -315.6 kJ/mol